Bond dissociation enthalpies (calculated, isolated molecules, 298.15 K, some bonds left out, ±2 kJ/mol)

N#CNNC1CS1:

bond	radicals formed	bond dissociation enthalpy (kJ/mol)
C-N	N#CN[NH] + [CH]1CS1	311
N-H	N#C[N]NC1CS1 + [H]	325
N-H	N#CN[N]C1CS1 + [H]	340
C-N	[C]#N + [NH]NC1CS1	396
C-H	N#CNNC1[CH]S1 + [H]	413
C-H	N#CNN[C]1CS1 + [H]	425

COC(=O)c1cc(S(C)(=O)=O)ccn1:

bond	radicals formed	bond dissociation enthalpy (kJ/mol)
C-S	COC(=O)c1cc([S](=O)=O)ccn1 + [CH3]	303
C-S	COC(=O)c1c[c]ccn1 + C[S](=O)=O	333
C-O	[CH3] + CS(=O)(=O)c1ccnc(C([O])=O)c1	371
C-H	[CH2]OC(=O)c1cc(S(C)(=O)=O)ccn1 + [H]	416
C-C	CO[C]=O + CS(=O)(=O)c1c[c]ncc1	418
C-O	C[O] + CS(=O)(=O)c1ccnc([C]=O)c1	423
C-H	[CH2]S(=O)(=O)c1ccnc(C(=O)OC)c1 + [H]	438
C-H	COC(=O)c1cc(S(C)(=O)=O)c[c]n1 + [H]	452
C-H	COC(=O)c1cc(S(C)(=O)=O)[c]cn1 + [H]	483
C-H	COC(=O)c1[c]c(S(C)(=O)=O)ccn1 + [H]	485

COc1ccc(CC(O)C2CO2)cc1:

bond	radicals formed	bond dissociation enthalpy (kJ/mol)
C-O	[CH3] + [O]c1ccc(CC(O)C2CO2)cc1	268
C-C	[CH2]c1ccc(OC)cc1 + O[CH]C1CO1	304
C-H	COc1ccc([CH]C(O)C2CO2)cc1 + [H]	374
C-H	COc1ccc(C[C](O)C2CO2)cc1 + [H]	386
C-C	COc1ccc(C[CH]O)cc1 + [CH]1CO1	394
C-O	COc1ccc(C[CH]C2CO2)cc1 + [OH]	404
C-H	[CH2]Oc1ccc(CC(O)C2CO2)cc1 + [H]	408
C-O	C[O] + OC(Cc1cc[c]cc1)C1CO1	426
C-H	COc1ccc(CC(O)[C]2CO2)cc1 + [H]	435
C-H	COc1ccc(CC(O)C2[CH]O2)cc1 + [H]	439
C-C	COc1cc[c]cc1 + [CH2]C(O)C1CO1	441
O-H	COc1ccc(CC([O])C2CO2)cc1 + [H]	453
C-H	COc1c[c]c(CC(O)C2CO2)cc1 + [H]	469
C-H	COc1[c]cc(CC(O)C2CO2)cc1 + [H]	470

CC(C)(CB(O)O)c1ncnc2snnc12:

bond	radicals formed	bond dissociation enthalpy (kJ/mol)
C-C	C[C](C)c1ncnc2snnc12 + [CH2]B(O)O	283
C-C	[CH3] + C[C](CB(O)O)c1ncnc2snnc12	301
C-C	C[C](C)CB(O)O + [c]1ncnc2snnc12	400
C-H	CC(C)([CH]B(O)O)c1ncnc2snnc12 + [H]	402
C-H	[CH2]C(C)(CB(O)O)c1ncnc2snnc12 + [H]	427
C-B	[CH2]C(C)(C)c1ncnc2snnc12 + O[B]O	427
C-H	CC(C)(CB(O)O)c1n[c]nc2snnc12 + [H]	458
O-H	CC(C)(CB([O])O)c1ncnc2snnc12 + [H]	464
B-O	CC(C)(C[B]O)c1ncnc2snnc12 + [OH]	615

C#CCC(Cc1ccc(C)cc1)C(=O)O:

bond	radicals formed	bond dissociation enthalpy (kJ/mol)
C-C	C#C[CH2] + Cc1ccc(C[CH]C(=O)O)cc1	303
C-C	C#CC[CH]C(=O)O + [CH2]c1ccc(C)cc1	305
C-H	C#CCC(Cc1ccc([CH2])cc1)C(=O)O + [H]	374
C-H	C#CCC([CH]c1ccc(C)cc1)C(=O)O + [H]	376
C-H	C#C[CH]C(Cc1ccc(C)cc1)C(=O)O + [H]	377
C-H	C#CC[C](Cc1ccc(C)cc1)C(=O)O + [H]	385
C-C	C#CC[CH]Cc1ccc(C)cc1 + O=[C]O	388
C-C	C#CCC(Cc1cc[c]cc1)C(=O)O + [CH3]	433
C-C	C#CCC([CH2])C(=O)O + Cc1cc[c]cc1	438
C-O	C#CCC([C]=O)Cc1ccc(C)cc1 + [OH]	457
O-H	C#CCC(Cc1ccc(C)cc1)C([O])=O + [H]	458
C-H	C#CCC(Cc1[c]cc(C)cc1)C(=O)O + [H]	470
C-H	C#CCC(Cc1c[c]c(C)cc1)C(=O)O + [H]	470
C-C	[C]#C + [CH2]C(Cc1ccc(C)cc1)C(=O)O	528
C-H	[C]#CCC(Cc1ccc(C)cc1)C(=O)O + [H]	557

OCCC1C=C(c2ccc(C(F)(F)F)cc2)C1:

bond	radicals formed	bond dissociation enthalpy (kJ/mol)
C-C	[CH2]CO + FC(F)(F)c1ccc(C2=C[CH]C2)cc1	318
C-H	OCC[C]1C=C(c2ccc(C(F)(F)F)cc2)C1 + [H]	351
C-C	[CH2]O + [CH2]C1C=C(c2ccc(C(F)(F)F)cc2)C1	360
C-H	OCCC1[CH]C(c2ccc(C(F)(F)F)cc2)=C1 + [H]	386
C-O	[OH] + [CH2]CC1C=C(c2ccc(C(F)(F)F)cc2)C1	393
C-H	O[CH]CC1C=C(c2ccc(C(F)(F)F)cc2)C1 + [H]	397
C-H	OC[CH]C1C=C(c2ccc(C(F)(F)F)cc2)C1 + [H]	415
O-H	[O]CCC1C=C(c2ccc(C(F)(F)F)cc2)C1 + [H]	440
C-C	OCCC1C=C(c2cc[c]cc2)C1 + F[C](F)F	464
C-H	OCCC1[C]=C(c2ccc(C(F)(F)F)cc2)C1 + [H]	466
C-H	OCCC1C=C(c2[c]cc(C(F)(F)F)cc2)C1 + [H]	475
C-H	OCCC1C=C(c2c[c]c(C(F)(F)F)cc2)C1 + [H]	477
C-F	OCCC1C=C(c2ccc([C](F)F)cc2)C1 + [F]	492
C-C	OCCC1C=[C]C1 + FC(F)(F)c1cc[c]cc1	505

CSN1CCC(C(C)=O)C1:

bond	radicals formed	bond dissociation enthalpy (kJ/mol)
C-S	[CH3] + CC(=O)C1CCN([S])C1	239
N-S	C[S] + CC(=O)C1CC[N]C1	249
C-C	CSN1C[CH]CC1 + C[C]=O	339
C-C	CSN1CCC([C]=O)C1 + [CH3]	356
C-H	CSN1CC[C](C(C)=O)C1 + [H]	371
C-H	CSN1[CH]C(C(C)=O)CC1 + [H]	372
C-H	CSN1[CH]CC(C(C)=O)C1 + [H]	384
C-H	[CH2]SN1CCC(C(C)=O)C1 + [H]	393
C-H	[CH2]C(=O)C1CCN(SC)C1 + [H]	401
C-H	CSN1C[CH]C(C(C)=O)C1 + [H]	411

O=c1cc(-c2ccc(F)cc2)oc2ccccc12:

bond	radicals formed	bond dissociation enthalpy (kJ/mol)
C-H	O=c1cc(-c2[c]cc(F)cc2)oc2ccccc12 + [H]	471
C-H	O=c1cc(-c2ccc(F)cc2)oc2c[c]ccc12 + [H]	473
C-H	O=c1cc(-c2ccc(F)cc2)oc2cc[c]cc12 + [H]	475
C-H	O=c1cc(-c2ccc(F)cc2)oc2[c]cccc12 + [H]	481
C-H	O=c1cc(-c2ccc(F)cc2)oc2ccc[c]c12 + [H]	483
C-H	O=c1cc(-c2c[c]c(F)cc2)oc2ccccc12 + [H]	483
C-H	O=c1[c]c(-c2ccc(F)cc2)oc2ccccc12 + [H]	483
C-C	O=c1c[c]oc2ccccc12 + Fc1cc[c]cc1	503
C-F	O=c1cc(-c2cc[c]cc2)oc2ccccc12 + [F]	529